# Bonds broken and formed, computed (gas phase, 298.15 K, bond dissociation enthalpies in kJ/mol, machine-learned potential, ±1.9 kJ/mol)

Brc1cscn1 + S → Sc1nc(Br)cs1 + [H][H]; broken C-H in Brc1cscn1 470.4, S-H in S 380.5; formed C-S in Sc1nc(Br)cs1 365.9, H-H in [H][H] 435.4; ΔH 850.9 - 801.3 = 49.6 kJ/mol

Brc1nccs1 + BrBr → Br + Brc1csc(Br)n1; broken H-C in Brc1nccs1 480.4, Br-Br in BrBr 192.5; formed H-Br in Br 364.7, C-Br in Brc1csc(Br)n1 341.8; ΔH 672.9 - 706.5 = -33.6 kJ/mol

C#Cc1csc(Br)n1 + O → Oc1csc(Br)n1 + C#C; broken C-C in C#Cc1csc(Br)n1 586.5, O-H in O 496.4; formed C-O in Oc1csc(Br)n1 483.1, C-H in C#C 557.2; ΔH 1082.9 - 1040.3 = 42.6 kJ/mol